Computed enthalpies of isomers (gas phase, 298.15 K):

C11H11ClN2OS (±0.7 kcal/mol)

isomer: ΔH relative to the lowest isomer listed (kcal/mol)
- ON[C@@H](Cc1cc(Cl)ccn1)c1ccsc1: 16.2
- O=C(c1cncc2c1SCN2)[C@@H]1CC[C@@H]1Cl: 0.0

C14H11NO3 (±0.3 kcal/mol)

- C=C/C=C(/C(=O)C(=O)OC)c1ccc(C#N)cc1: 0.0
- C=C/C=C(\C(=O)C(=O)OC)c1ccc(C#N)cc1: 1.5

C16H16O (±0.3 kcal/mol)

- CC/C=C\c1cccc(Oc2ccccc2)c1: 1.1
- CC/C=C/c1cccc(Oc2ccccc2)c1: 0.0

C5H6F2O2 (±0.19 kcal/mol)

- O=C[C@@H](/C=C/O)C(F)F: 3.0
- O=C[C@@H](/C=C\O)C(F)F: 0.0

C5H7BF2O2 (±0.2 kcal/mol)

- C=C(/C=C\C(F)F)B(O)O: 2.4
- C=C(/C=C/C(F)F)B(O)O: 0.0

C5H8O4S (±0.2 kcal/mol)

- CC(=O)O[C@@H]1O[C@@H]1[S@@](C)=O: 1.1
- CC(=O)O[C@@H]1O[C@H]1[S@](C)=O: 0.6
- CC(=O)O[C@@H]1O[C@H]1[S@@](C)=O: 0.0
- CC(=O)O[C@@H]1O[C@@H]1[S@](C)=O: 1.8

C6H7F3O2S (±0.2 kcal/mol)

- C[S@@](=O)/C=C\C=C/OC(F)(F)F: 1.9
- C[S@@](=O)/C=C/C=C/OC(F)(F)F: 0.0
- C[S@@](=O)/C=C\C=C\OC(F)(F)F: 2.4
- C[S@@](=O)/C=C/C=C\OC(F)(F)F: 0.3

C10H15N5O2S (±0.3 kcal/mol)

- O=C(O[C@@H]1SCC[C@@H]2CCNC[C@H]21)n1cnnn1: 3.4
- O=C(O[C@@H]1SCC[C@H]2CCNC[C@@H]21)n1cnnn1: 0.0
- O=C(O[C@@H]1SCC[C@@H]2CCNC[C@@H]21)n1cnnn1: 0.8
- O=C(O[C@@H]1SCC[C@H]2CCNC[C@H]21)n1cnnn1: 8.4